Isomers (calculated, isolated molecules, 298.15 K)

**C10H9F3N2O (±0.7 kcal/mol)**

isomer                                  ΔH relative to the lowest isomer listed (kcal/mol)
N#C[C@@](N)(CO)c1ccc(C(F)(F)F)cc1       13.0
Nc1ccc([C@@H]2NC(=O)[C@H]2C(F)(F)F)cc1  5.7
N#C[C@@](O)(CC(F)(F)F)c1ccc(N)cc1       10.3
N#C[C@@](N)(COC(F)(F)F)c1ccccc1         13.7
C=CNC(=O)Nc1ccc(C(F)(F)F)cc1            0.0

**C6H10ClNO2 (±0.2 kcal/mol)**

isomer                              ΔH relative to the lowest isomer listed (kcal/mol)
O=[N+]([O-])[C@@H]1CCC[C@@H](Cl)C1  0.0
O=[N+]([O-])[C@@H]1CCC[C@H](Cl)C1   0.5

**C12H15FNO3P (±0.3 kcal/mol)**

isomer                                      ΔH relative to the lowest isomer listed (kcal/mol)
CP(C)[C@@H](F)N(c1ccccc1)[C@@H](C=O)C(=O)O  0.0
CP(C)[C@@H](F)N(c1ccccc1)[C@H](C=O)C(=O)O   3.1

**C3H3N3O2S (±0.4 kcal/mol)**

isomer                     ΔH relative to the lowest isomer listed (kcal/mol)
Cc1nnsc1[N+](=O)[O-]       112.1
O=[N+]([O-])c1c[nH]c(S)n1  89.7
O/N=C/c1nnsc1O             81.2
O=[N+]([O-])c1nc(S)c[nH]1  91.6
CC(=O)Oc1nnsn1             40.3
O=C(O)Nc1ncns1             0.0

**C7H11NO (±0.4 kcal/mol)**

isomer                         ΔH relative to the lowest isomer listed (kcal/mol)
N#C[C@H]1CC[C@H](O)CC1         0.0
N[C@@H]1C[C@H]1/C=C/[C@H]1CO1  64.2
CC(=O)/C=C/[C@@H]1C[C@@H]1N    32.7
N#CC[C@@H]1CC[C@H](O)C1        5.1
CO[C@@H]1CC[C@@H](C#N)C1       16.0

**C12H21F3N2 (±0.7 kcal/mol)**

isomer                                        ΔH relative to the lowest isomer listed (kcal/mol)
CC(C)(CC(F)(F)F)[C@@H]1NC[C@@H]2CCC[C@@H]2N1  0.0
FC(F)(F)[C@@]12CCCCCN[C@@H]1CCCNC2            19.7